# Calculated bond strengths (isolated molecules, 298.15 K, some bonds left out, from a machine-learned potential, ±2 kJ/mol)

## NNc1c[nH]cn1

{"bond": "N-N", "radicals_formed": "[NH2] + [NH]c1c[nH]cn1", "bond_dissociation_enthalpy_kj_per_mol": 211.1}
{"bond": "C-N", "radicals_formed": "[NH]N + [c]1c[nH]cn1", "bond_dissociation_enthalpy_kj_per_mol": 371.2}
{"bond": "N-H", "radicals_formed": "[NH]Nc1c[nH]cn1 + [H]", "bond_dissociation_enthalpy_kj_per_mol": 333.4}
{"bond": "N-H", "radicals_formed": "N[N]c1c[nH]cn1 + [H]", "bond_dissociation_enthalpy_kj_per_mol": 322.9}
{"bond": "C-H", "radicals_formed": "NNc1[c][nH]cn1 + [H]", "bond_dissociation_enthalpy_kj_per_mol": 467.7}
{"bond": "C-H", "radicals_formed": "NNc1c[nH][c]n1 + [H]", "bond_dissociation_enthalpy_kj_per_mol": 489.8}

## NNc1cc(F)cnn1

{"bond": "N-N", "radicals_formed": "[NH2] + [NH]c1cc(F)cnn1", "bond_dissociation_enthalpy_kj_per_mol": 253.5}
{"bond": "C-N", "radicals_formed": "[NH]N + Fc1c[c]nnc1", "bond_dissociation_enthalpy_kj_per_mol": 364.3}
{"bond": "C-F", "radicals_formed": "NNc1c[c]cnn1 + [F]", "bond_dissociation_enthalpy_kj_per_mol": 520.5}
{"bond": "N-H", "radicals_formed": "[NH]Nc1cc(F)cnn1 + [H]", "bond_dissociation_enthalpy_kj_per_mol": 337.3}
{"bond": "N-H", "radicals_formed": "N[N]c1cc(F)cnn1 + [H]", "bond_dissociation_enthalpy_kj_per_mol": 312.0}
{"bond": "C-H", "radicals_formed": "NNc1[c]c(F)cnn1 + [H]", "bond_dissociation_enthalpy_kj_per_mol": 475.9}
{"bond": "C-H", "radicals_formed": "NNc1cc(F)[c]nn1 + [H]", "bond_dissociation_enthalpy_kj_per_mol": 460.8}

## NNc1cc(O)on1

{"bond": "N-N", "radicals_formed": "[NH2] + [NH]c1cc(O)on1", "bond_dissociation_enthalpy_kj_per_mol": 249.4}
{"bond": "C-N", "radicals_formed": "[NH]N + Oc1c[c]no1", "bond_dissociation_enthalpy_kj_per_mol": 378.0}
{"bond": "C-O", "radicals_formed": "NNc1c[c]on1 + [OH]", "bond_dissociation_enthalpy_kj_per_mol": 496.7}
{"bond": "N-H", "radicals_formed": "[NH]Nc1cc(O)on1 + [H]", "bond_dissociation_enthalpy_kj_per_mol": 347.6}
{"bond": "N-H", "radicals_formed": "N[N]c1cc(O)on1 + [H]", "bond_dissociation_enthalpy_kj_per_mol": 321.3}
{"bond": "C-H", "radicals_formed": "NNc1[c]c(O)on1 + [H]", "bond_dissociation_enthalpy_kj_per_mol": 513.7}
{"bond": "O-H", "radicals_formed": "NNc1cc([O])on1 + [H]", "bond_dissociation_enthalpy_kj_per_mol": 326.9}

## NNc1ccc(F)cc1

{"bond": "N-N", "radicals_formed": "[NH2] + [NH]c1ccc(F)cc1", "bond_dissociation_enthalpy_kj_per_mol": 222.0}
{"bond": "C-N", "radicals_formed": "[NH]N + Fc1cc[c]cc1", "bond_dissociation_enthalpy_kj_per_mol": 350.3}
{"bond": "C-F", "radicals_formed": "NNc1cc[c]cc1 + [F]", "bond_dissociation_enthalpy_kj_per_mol": 529.0}
{"bond": "N-H", "radicals_formed": "[NH]Nc1ccc(F)cc1 + [H]", "bond_dissociation_enthalpy_kj_per_mol": 333.6}
{"bond": "N-H", "radicals_formed": "N[N]c1ccc(F)cc1 + [H]", "bond_dissociation_enthalpy_kj_per_mol": 313.8}
{"bond": "C-H", "radicals_formed": "NNc1[c]cc(F)cc1 + [H]", "bond_dissociation_enthalpy_kj_per_mol": 472.9}
{"bond": "C-H", "radicals_formed": "NNc1c[c]c(F)cc1 + [H]", "bond_dissociation_enthalpy_kj_per_mol": 481.0}

## NNc1ccc(S)nc1

{"bond": "N-N", "radicals_formed": "[NH2] + [NH]c1ccc(S)nc1", "bond_dissociation_enthalpy_kj_per_mol": 216.8}
{"bond": "C-N", "radicals_formed": "[NH]N + Sc1cc[c]cn1", "bond_dissociation_enthalpy_kj_per_mol": 351.1}
{"bond": "C-S", "radicals_formed": "NNc1cc[c]nc1 + [SH]", "bond_dissociation_enthalpy_kj_per_mol": 356.0}
{"bond": "N-H", "radicals_formed": "[NH]Nc1ccc(S)nc1 + [H]", "bond_dissociation_enthalpy_kj_per_mol": 332.7}
{"bond": "N-H", "radicals_formed": "N[N]c1ccc(S)nc1 + [H]", "bond_dissociation_enthalpy_kj_per_mol": 310.9}
{"bond": "C-H", "radicals_formed": "NNc1[c]cc(S)nc1 + [H]", "bond_dissociation_enthalpy_kj_per_mol": 470.9}
{"bond": "C-H", "radicals_formed": "NNc1c[c]c(S)nc1 + [H]", "bond_dissociation_enthalpy_kj_per_mol": 473.8}
{"bond": "S-H", "radicals_formed": "NNc1ccc([S])nc1 + [H]", "bond_dissociation_enthalpy_kj_per_mol": 341.8}
{"bond": "C-H", "radicals_formed": "NNc1[c]nc(S)cc1 + [H]", "bond_dissociation_enthalpy_kj_per_mol": 446.3}

## NNc1ccc[nH]1

{"bond": "N-N", "radicals_formed": "[NH2] + [NH]c1ccc[nH]1", "bond_dissociation_enthalpy_kj_per_mol": 173.2}
{"bond": "C-N", "radicals_formed": "[NH]N + [c]1ccc[nH]1", "bond_dissociation_enthalpy_kj_per_mol": 370.2}
{"bond": "N-H", "radicals_formed": "[NH]Nc1ccc[nH]1 + [H]", "bond_dissociation_enthalpy_kj_per_mol": 326.6}
{"bond": "N-H", "radicals_formed": "N[N]c1ccc[nH]1 + [H]", "bond_dissociation_enthalpy_kj_per_mol": 292.1}
{"bond": "C-H", "radicals_formed": "NNc1[c]cc[nH]1 + [H]", "bond_dissociation_enthalpy_kj_per_mol": 500.0}
{"bond": "C-H", "radicals_formed": "NNc1c[c]c[nH]1 + [H]", "bond_dissociation_enthalpy_kj_per_mol": 497.7}
{"bond": "C-H", "radicals_formed": "NNc1cc[c][nH]1 + [H]", "bond_dissociation_enthalpy_kj_per_mol": 499.9}
{"bond": "N-H", "radicals_formed": "NNC1=CC=C[N]1 + [H]", "bond_dissociation_enthalpy_kj_per_mol": 329.7}

## NNc1cccc(F)c1

{"bond": "N-N", "radicals_formed": "[NH2] + [NH]c1cccc(F)c1", "bond_dissociation_enthalpy_kj_per_mol": 230.3}
{"bond": "C-N", "radicals_formed": "[NH]N + Fc1c[c]ccc1", "bond_dissociation_enthalpy_kj_per_mol": 354.2}
{"bond": "C-F", "radicals_formed": "NNc1c[c]ccc1 + [F]", "bond_dissociation_enthalpy_kj_per_mol": 530.3}
{"bond": "N-H", "radicals_formed": "[NH]Nc1cccc(F)c1 + [H]", "bond_dissociation_enthalpy_kj_per_mol": 335.7}
{"bond": "N-H", "radicals_formed": "N[N]c1cccc(F)c1 + [H]", "bond_dissociation_enthalpy_kj_per_mol": 318.0}
{"bond": "C-H", "radicals_formed": "NNc1[c]ccc(F)c1 + [H]", "bond_dissociation_enthalpy_kj_per_mol": 476.4}
{"bond": "C-H", "radicals_formed": "NNc1c[c]cc(F)c1 + [H]", "bond_dissociation_enthalpy_kj_per_mol": 472.1}
{"bond": "C-H", "radicals_formed": "NNc1cc[c]c(F)c1 + [H]", "bond_dissociation_enthalpy_kj_per_mol": 486.6}
{"bond": "C-H", "radicals_formed": "NNc1[c]c(F)ccc1 + [H]", "bond_dissociation_enthalpy_kj_per_mol": 483.5}

## NNc1ccccc1F

{"bond": "N-N", "radicals_formed": "[NH2] + [NH]c1ccccc1F", "bond_dissociation_enthalpy_kj_per_mol": 223.8}
{"bond": "C-N", "radicals_formed": "[NH]N + Fc1[c]cccc1", "bond_dissociation_enthalpy_kj_per_mol": 358.4}
{"bond": "C-F", "radicals_formed": "NNc1[c]cccc1 + [F]", "bond_dissociation_enthalpy_kj_per_mol": 526.3}
{"bond": "N-H", "radicals_formed": "[NH]Nc1ccccc1F + [H]", "bond_dissociation_enthalpy_kj_per_mol": 334.4}
{"bond": "N-H", "radicals_formed": "N[N]c1ccccc1F + [H]", "bond_dissociation_enthalpy_kj_per_mol": 321.6}
{"bond": "C-H", "radicals_formed": "NNc1[c]cccc1F + [H]", "bond_dissociation_enthalpy_kj_per_mol": 473.5}
{"bond": "C-H", "radicals_formed": "NNc1c[c]ccc1F + [H]", "bond_dissociation_enthalpy_kj_per_mol": 473.8}
{"bond": "C-H", "radicals_formed": "NNc1cc[c]cc1F + [H]", "bond_dissociation_enthalpy_kj_per_mol": 476.9}
{"bond": "C-H", "radicals_formed": "NNc1ccc[c]c1F + [H]", "bond_dissociation_enthalpy_kj_per_mol": 481.0}